## Computed bond dissociation enthalpies of C#CCC(=O)NCC(=O)O (gas phase, 298.15 K, ±0.5 kcal/mol)

bond: radicals formed | bond dissociation enthalpy (kcal/mol)
C-C: C#C[CH2] + O=[C]NCC(=O)O | 77.9
C-H: C#CCC(=O)N[CH]C(=O)O + hydrogen atom ([H]) | 84.3
C-C: C#CCC(=O)N[CH2] + O=[C]O | 85.9
C-H: C#C[CH]C(=O)NCC(=O)O + hydrogen atom ([H]) | 86.7
C-N: C#CCC([NH])=O + [CH2]C(=O)O | 94.6
C-N: C#CC[C]=O + [NH]CC(=O)O | 99.9
C-O: C#CCC(=O)NC[C]=O + hydroxyl radical ([OH]) | 110.5
O-H: C#CCC(=O)NCC([O])=O + hydrogen atom ([H]) | 111.6
N-H: C#CCC(=O)[N]CC(=O)O + hydrogen atom ([H]) | 112.5
C-C: [C]#C + [CH2]C(=O)NCC(=O)O | 121.8
C-H: [C]#CCC(=O)NCC(=O)O + hydrogen atom ([H]) | 133.8